## Fish of single atoms of C and N, C7N8, computed

Start (Å):
C 3.75 -0.01 0.01
N 2.44 0.54 -0.03
N 1.40 1.23 -0.00
C 0.08 1.78 0.03
N -0.85 1.21 -0.03
C -1.89 0.23 -0.03
N -2.89 -0.62 -0.03
C -3.79 -1.29 -0.12
C -3.81 0.07 -0.11
N -3.83 1.28 0.01
N -2.79 0.54 -0.12
N -0.91 -1.29 0.06
C 0.23 -1.73 -0.06
N 1.40 -1.24 0.04
C 2.60 -0.66 -0.03

Relaxed: C7N8
Energy released: 1008 kcal/mol, ±2%

Heated to 2200 K, 1.5 ps at each temperature: C5N6 and C2N2